## Proton affinities (computed, isolated molecules, 298.15 K, ±0.4 kcal/mol)

### O=CCCOO

{"ion_formed": "OOCCC=[OH+]", "atom": "O", "proton_affinity_kcal_per_mol": 197.6}

### OCCCCOO

{"ion_formed": "OOCCCC[OH2+]", "atom": "O", "proton_affinity_kcal_per_mol": 204.4}